**Reaction energies, computed (isolated molecules, 298.15 K, from a machine-learned potential, ±0.5 kcal/mol)**

reaction                                                                        heat of reaction (kcal/mol)
Fc1ccc(S)s1 + ClCl (chlorine) → Fc1sc(S)cc1Cl + Cl (hydrogen chloride)          -25.4
Fc1ccc(S)s1 + ClCl (chlorine) → Fc1cc(Cl)c(S)s1 + Cl (hydrogen chloride)        -26.9
C[Si](C)(C)C(=O)C=O + [H][H] (hydrogen) → C[Si](C)(C)C(=O)CO                    -23.0
C[Si](C)(C)C(=O)C=O + CN (methylamine) → CN=C(C=O)[Si](C)(C)C + O (water)       -7.1
CCC(Cl)C=O + OO (hydrogen peroxide) → CCC(Cl)C(=O)O + O (water)                 -86.4
CCC(Cl)C=O + C (methane) → CC=O (acetaldehyde) + CCCCl                          2.1
ClC1COC(Br)C1 → ClC1C=COC1 + Br (hydrogen bromide)                              15.3
ClC1COC(Br)C1 + Cl (hydrogen chloride) → ClC1COC(Cl)C1 + Br (hydrogen bromide)  1.6